**Calculated geometry of C(=C\C1CCCCC1)/c1ccno1, C11H15NO (isolated molecules, Å, at the energy minimum)**

Rotational constants (GHz): 2.810, 0.285, 0.282

28
C11H15NO
H -1.6866 -1.3025 0.8086
N 1.0287 -0.9515 -4.8696
H -1.8189 1.1601 2.6059
H 1.8816 -0.2224 1.3059
C -1.8681 0.0781 2.4504
H 0.1041 -1.2155 -1.0859
H -2.8864 -0.2298 2.6911
H 1.2683 -0.7349 3.6684
C 0.5590 -0.2173 3.0212
C 0.7877 0.4152 -3.1182
C 0.1669 -0.1685 -0.8047
H 1.5418 0.4617 -6.2695
H -0.0265 1.2488 0.7514
H 0.5682 1.7836 -1.4784
H 1.2772 2.2633 -4.1854
C -1.5621 -0.2295 0.9887
H 0.8054 -1.6075 1.3961
C 0.8648 -0.5264 1.5599
H -2.2643 0.2861 0.3318
H -1.0848 -0.3528 4.4177
O 0.7172 -0.8702 -3.5128
H 0.6938 0.8544 3.1963
C -0.8709 -0.6063 3.3785
C -0.1282 0.1656 0.6199
C 0.4996 0.7336 -1.7353
C 1.2746 0.2774 -5.2426
C 1.1389 1.1982 -4.1758
H -0.9809 -1.6909 3.2863